## Isomers of C13H20O (calculated, isolated molecules, 298.15 K, ±0.01 eV)

isomer: ΔH relative to the lowest isomer listed (eV)
CC(=O)C/C=C/C=C/C=C/C(C)(C)C: 0.000
CC(=O)C/C=C/C=C\C=C\C(C)(C)C: 0.052
CC(=O)C/C=C/C=C/C=C\C(C)(C)C: 0.166
CC(=O)C/C=C/C=C\C=C/C(C)(C)C: 0.242